Isomers of C5H4N2O (calculated, gas phase, 298.15 K, machine-learned potential, ±0.016 eV)

isomer               ΔH relative to the lowest isomer listed (eV)
C#Cc1cc(N)on1        2.566
O=Cc1ccnnc1          1.025
C=C[C@@H](C#N)N=C=O  0.649
N#Cc1ccc(O)[nH]1     0.000